# Calculated reaction energies (isolated molecules, 298.15 K, ±0.03 eV)

| reaction | ΔH (eV) |
| --- | --- |
| Nc1nnc(OC=O)c(C(NO)NCBr)c1F + C (methane) → Cc1c(OC=O)nnc(N)c1F + ONCNCBr | 0.033 |
| Nc1nncc(F)n1 + O[N+](=O)[O-] (nitric acid) → Nc1nnc([N+](=O)[O-])c(F)n1 + O (water) | -0.857 |
| Nc1nnccc1S + O[N+](=O)[O-] (nitric acid) → Nc1nncc([N+](=O)[O-])c1S + O (water) | -1.062 |
| Nc1nncnc1NO + ClCl (chlorine) → Nc1nnc(Cl)nc1NO + Cl (hydrogen chloride) | -1.218 |
| Nc1nncnc1O + ClCl (chlorine) → Nc1nnc(Cl)nc1O + Cl (hydrogen chloride) | -1.211 |